Calculated reaction thermochemistry (isolated molecules, 298.15 K, ±0.7 kcal/mol)

{"reaction": "c1cnc2ncsc2c1 + O[N+](=O)[O-] = O=[N+]([O-])c1cnc2ncsc2c1 + O", "reaction_enthalpy_kcal_per_mol": -27.6}
{"reaction": "c1cnc2ncsc2c1 + O[N+](=O)[O-] = O=[N+]([O-])c1ccc2scnc2n1 + O", "reaction_enthalpy_kcal_per_mol": -27.8}
{"reaction": "c1cnc2ncsc2c1 + ClCl = Clc1ccc2scnc2n1 + Cl", "reaction_enthalpy_kcal_per_mol": -30.2}
{"reaction": "c1cnc2ncsc2c1 + ClCl = Clc1cnc2ncsc2c1 + Cl", "reaction_enthalpy_kcal_per_mol": -27.8}
{"reaction": "c1cnc2nn[nH]c2c1 + O[N+](=O)[O-] = O=[N+]([O-])c1cnc2nn[nH]c2c1 + O", "reaction_enthalpy_kcal_per_mol": -26.9}
{"reaction": "c1cnc2nn[nH]c2c1 + O[N+](=O)[O-] = O=[N+]([O-])c1ccnc2nn[nH]c12 + O", "reaction_enthalpy_kcal_per_mol": -28.6}
{"reaction": "c1cnc2nn[nH]c2c1 + ClCl = Clc1ccnc2nn[nH]c12 + Cl", "reaction_enthalpy_kcal_per_mol": -28.6}
{"reaction": "c1cnc2nn[nH]c2c1 + ClCl = Clc1ccc2[nH]nnc2n1 + Cl", "reaction_enthalpy_kcal_per_mol": -29.8}